Calculated conformers (isolated molecules, atoms numbered as in the SMILES, hydrogens last, ±0.004 eV):

**FC/C=C/C=N\CF**

| conformer | shape | ΔE (eV) |
| --- | --- | --- |
| 1 | F1-C2-C3-C4 0°; C3-C4-C5-N6 -179°; C5-N6-C7-F8 1° | 0.000 |
| 2 | F1-C2-C3-C4 0°; C3-C4-C5-N6 -180°; C5-N6-C7-F8 -180° | 0.026 |
| 3 | F1-C2-C3-C4 -125°; C3-C4-C5-N6 -180°; C5-N6-C7-F8 -179° | 0.068 |
| 4 | F1-C2-C3-C4 -2°; C3-C4-C5-N6 -30°; C5-N6-C7-F8 -158° | 0.161 |
| 5 | F1-C2-C3-C4 126°; C3-C4-C5-N6 41°; C5-N6-C7-F8 -85° | 0.241 |

**FC/C=C\C=N/CF**

| conformer | shape | ΔE (eV) |
| --- | --- | --- |
| 1 | F1-C2-C3-C4 -135°; C3-C4-C5-N6 -176°; C5-N6-C7-F8 2° | 0.000 |
| 2 | F1-C2-C3-C4 -4°; C3-C4-C5-N6 -177°; C5-N6-C7-F8 -1° | 0.031 |
| 3 | F1-C2-C3-C4 -136°; C3-C4-C5-N6 177°; C5-N6-C7-F8 -179° | 0.038 |
| 4 | F1-C2-C3-C4 -117°; C3-C4-C5-N6 64°; C5-N6-C7-F8 155° | 0.126 |

**FC/C=C\C=N\CF**

| conformer | shape | ΔE (eV) |
| --- | --- | --- |
| 1 | F1-C2-C3-C4 135°; C3-C4-C5-N6 178°; C5-N6-C7-F8 0° | 0.000 |
| 2 | F1-C2-C3-C4 178°; C3-C4-C5-N6 2°; C5-N6-C7-F8 0° | 0.004 |
| 3 | F1-C2-C3-C4 -2°; C3-C4-C5-N6 180°; C5-N6-C7-F8 -136° | 0.142 |
| 4 | F1-C2-C3-C4 -1°; C3-C4-C5-N6 180°; C5-N6-C7-F8 -180° | 0.167 |

**FC/C=C/C=N\Cl**

| conformer | shape | ΔE (eV) |
| --- | --- | --- |
| 1 | F1-C2-C3-C4 0°; C3-C4-C5-N6 180° | 0.000 |
| 2 | F1-C2-C3-C4 0°; C3-C4-C5-N6 -25° | 0.170 |
| 3 | F1-C2-C3-C4 124°; C3-C4-C5-N6 -32° | 0.220 |

**FC/C=C\C=N\Cl**

| conformer | shape | ΔE (eV) |
| --- | --- | --- |
| 1 | F1-C2-C3-C4 0°; C3-C4-C5-N6 -180° | 0.000 |
| 2 | F1-C2-C3-C4 179°; C3-C4-C5-N6 1° | 0.015 |

**FC/C=C/C=N\c1ccc(Cl)cc1**

| conformer | shape | ΔE (eV) |
| --- | --- | --- |
| 1 | F1-C2-C3-C4 -1°; C3-C4-C5-N6 -178°; C5-N6-C7-C8 -122° | 0.000 |
| 2 | F1-C2-C3-C4 0°; C3-C4-C5-N6 -180°; C5-N6-C7-C8 93° | 0.008 |
| 3 | F1-C2-C3-C4 -127°; C3-C4-C5-N6 177°; C5-N6-C7-C8 -65° | 0.020 |
| 4 | F1-C2-C3-C4 0°; C3-C4-C5-N6 -27°; C5-N6-C7-C8 -72° | 0.141 |
| 5 | F1-C2-C3-C4 125°; C3-C4-C5-N6 -31°; C5-N6-C7-C8 114° | 0.184 |